Acidities, calculated (gas phase, 298.15 K, from a machine-learned potential, ±0.5 kcal/mol):

CC(C)(C)C=CCN

ion formed: atom, deprotonation enthalpy (kcal/mol)
- CC(C)(C)C=CC[NH-]: N, 393.8

CC(C)C=CCC#N

- CC(C)C=C[CH-]C#N: C, 355.5

CC(C)C=CCO

- CC(C)C=CC[O-]: O, 374.3